## Computed geometry (gas phase, Å, at the energy minimum)

### CC(=O)NCOC[C@@H]1CO1, C6H11NO3

Rotational constants (GHz): 1.970, 1.038, 0.846

21
C6H11NO3
C 0.0465 2.5429 1.0105
C 0.0742 1.8780 -0.3409
O 0.9348 2.0974 -1.1740
N -0.9628 1.0061 -0.5556
C -0.9590 0.0830 -1.6532
O -0.5368 -1.2158 -1.2873
C 0.8050 -1.2835 -0.8417
C 0.8920 -1.6109 0.6250
C -0.1914 -2.2839 1.3313
O 0.0507 -0.8794 1.5196
H 0.2088 1.7897 1.7818
H 0.8304 3.2905 1.0549
H -0.9205 3.0100 1.1905
H -1.4617 0.7076 0.2663
H -0.3183 0.5061 -2.4256
H -1.9687 -0.0515 -2.0302
H 1.3313 -0.3490 -1.0477
H 1.3064 -2.0824 -1.3931
H 1.9046 -1.7471 0.9914
H 0.0318 -2.8994 2.1922
H -1.0973 -2.5083 0.7859

### CC(=O)NCOCCC#N, C6H10N2O2

Rotational constants (GHz): 1.691, 1.119, 0.846

20
C6H10N2O2
C -1.7391 -1.8449 -1.0167
C -0.3035 -1.5489 -0.6724
O 0.3657 -2.2517 0.0643
N 0.2031 -0.4273 -1.2748
C 1.5196 0.0698 -1.0026
O 1.5306 1.1541 -0.0947
C 1.1597 0.8106 1.2285
C 0.0645 1.7627 1.6961
C -1.1488 1.6100 0.8947
N -2.0874 1.4599 0.2368
H -1.8138 -2.1412 -2.0622
H -2.0885 -2.6566 -0.3885
H -2.3578 -0.9615 -0.8634
H -0.4496 0.1954 -1.7196
H 1.9595 0.4666 -1.9126
H 2.1077 -0.7667 -0.6287
H 2.0248 0.9262 1.8836
H 0.8193 -0.2232 1.2854
H 0.4106 2.7912 1.6049
H -0.1768 1.5754 2.7421

### CC(=O)NCOCF, C4H8FNO2

Rotational constants (GHz): 4.964, 1.029, 0.935

16
C4H8FNO2
C -1.3720 1.1206 -1.9772
C -0.7994 0.1560 -0.9722
O -1.4946 -0.5611 -0.2779
N 0.5653 0.1427 -0.8798
C 1.2150 -0.5931 0.1614
O 1.1454 0.0852 1.4073
C 0.4011 -0.5652 2.3654
F 1.1247 -1.6217 2.8958
H -0.6760 1.3452 -2.7824
H -2.2868 0.7017 -2.3836
H -1.6201 2.0478 -1.4620
H 1.0844 0.8554 -1.3591
H 0.7470 -1.5715 0.2435
H 2.2638 -0.7034 -0.0987
H -0.5159 -0.9809 1.9512
H 0.2182 0.1421 3.1682

### CC(=O)NCOCN, C4H10N2O2

Rotational constants (GHz): 3.400, 1.365, 1.134

18
C4H10N2O2
C 0.9502 2.4152 0.8439
C 0.0920 1.1778 0.7775
O -1.1101 1.2371 0.5718
N 0.7491 -0.0009 0.9378
C 0.1077 -1.2900 0.8359
O 0.2553 -1.9036 -0.4161
C -0.8639 -1.7587 -1.3056
N -1.0419 -0.4917 -1.9291
H 1.8988 2.2470 1.3490
H 0.3946 3.1971 1.3523
H 1.1488 2.7498 -0.1736
H 1.7480 0.0215 1.0312
H -0.9437 -1.1457 1.0859
H 0.5760 -1.9485 1.5640
H -1.7744 -2.0029 -0.7549
H -0.6865 -2.5171 -2.0629
H -0.2218 -0.2150 -2.4486
H -1.2782 0.2286 -1.2586

### CC(=O)NCOCOc1ccccc1, C10H13NO3

Rotational constants (GHz): 0.959, 0.603, 0.463

27
C10H13NO3
C -1.4870 2.1256 -0.1742
C -1.7554 1.1379 0.9314
O -2.8297 0.5994 1.1020
N -0.6753 0.8934 1.7490
C -0.6844 -0.2412 2.6209
O -0.4572 -1.4738 1.9501
C 0.8810 -1.7552 1.7074
O 1.5442 -0.7821 0.9264
C 1.1633 -0.6380 -0.3839
C 0.0724 -1.2820 -0.9604
C -0.2271 -1.0337 -2.2988
C 0.5349 -0.1514 -3.0524
C 1.6180 0.4926 -2.4591
C 1.9337 0.2522 -1.1300
H -2.4306 2.4284 -0.6143
H -0.9537 2.9982 0.1999
H -0.8693 1.6491 -0.9377
H 0.2216 1.2072 1.4211
H -1.6726 -0.3242 3.0581
H 0.0732 -0.0998 3.3937
H 1.4555 -1.7796 2.6349
H 0.9039 -2.7239 1.2091
H -0.5618 -1.9301 -0.3769
H -1.0795 -1.5281 -2.7427
H 0.2875 0.0375 -4.0866
H 2.2201 1.1835 -3.0319
H 2.7743 0.7381 -0.6551